Reaction thermochemistry, calculated (gas phase, 298.15 K, ±0.04 eV):

reaction: heat of reaction (eV) | ΔG (eV)
- O=C(Cc1nnc[nH]1)C1CC(O)NCCC1C(F)(F)F + chlorine (ClCl) = O=C(Cc1nnc(Cl)[nH]1)C1CC(O)NCCC1C(F)(F)F + hydrogen chloride (Cl): -1.130 | -1.096
- O=C(Cc1nnc[nH]1)C1CC(O)NCCC1C(F)(F)F + methane (C) = CC1CC(O)NCCC1C(F)(F)F + O=CCc1nnc[nH]1: 0.493 | 0.358
- O=C(Cc1nnc[nH]1)C1CC(O)NCCC1C(F)(F)F + hydroxylamine (NO) = ON=C(Cc1nnc[nH]1)C1CC(O)NCCC1C(F)(F)F + water (O): -0.474 | -0.339
- O=C(Cc1nnc[nH]1)C1CC(O)NCCC1C(F)(F)F + water (O) = OC1CC(C(O)(O)Cc2nnc[nH]2)C(C(F)(F)F)CCN1: -0.140 | 0.395
- O=C(Cc1nnc[nH]1)C1CC(O)NCCC1C(F)(F)F = O=C(Cc1nnc[nH]1)C1C=CNCCC1C(F)(F)F + water (O): 0.471 | -0.042
- O=C(Cc1nnc[nH]1)C1CC(O)NCCC1C(F)(F)F + methylamine (CN) = CN=C(Cc1nnc[nH]1)C1CC(O)NCCC1C(F)(F)F + water (O): -0.054 | 0.002
- O=C(Cc1nnc[nH]1)C1CC(O)NCCC1C(F)(F)F + nitric acid (O[N+](=O)[O-]) = O=C(Cc1nnc([N+](=O)[O-])[nH]1)C1CC(O)NCCC1C(F)(F)F + water (O): -0.967 | -0.896
- O=C(Cc1nnc[nH]1)C1CC(O)NCCC1C(F)(F)F + chlorine (ClCl) = O=C(Cc1nnc[nH]1)C1CC(O)NCCC1(Cl)C(F)(F)F + hydrogen chloride (Cl): -1.079 | -1.028
- O=C(Cc1onnc1F)OCO + methane (C) = CCc1onnc1F + O=COCO: 0.269 | 0.169
- O=C(Cc1onnc1F)OCO + methane (C) = CC(=O)OCO + Cc1onnc1F: -0.079 | -0.211
- O=C(Cc1onnc1F)OCO + water (O) = O=C(O)Cc1onnc1F + OCO: 0.156 | 0.090
- O=C(Cc1onnc1F)OCO + chlorine (ClCl) = O=C(OCO)C(Cl)c1onnc1F + hydrogen chloride (Cl): -0.898 | -0.867
- O=C(Cc1onnc1F)OCO + chlorine (ClCl) = O=C(Cc1onnc1F)OC(O)Cl + hydrogen chloride (Cl): -1.262 | -1.223
- O=C(Cc1onnc1F)OCO = O=COC(=O)Cc1onnc1F + hydrogen ([H][H]): 0.694 | 0.281